**Proton affinities, calculated (isolated molecules, 298.15 K, from a machine-learned potential, ±0.5 kcal/mol)**

CN(C)CN(C)C(=O)CN

| ion formed | atom | proton affinity (kcal/mol) |
| --- | --- | --- |
| CN(C[NH+](C)C)C(=O)CN | N | 234.7 |
| CN(C)CN(C)C(=[OH+])CN | O | 230.1 |

COCC(=O)C=C(O)F

| ion formed | atom | proton affinity (kcal/mol) |
| --- | --- | --- |
| COCC(=[OH+])C=C(O)F | O | 202.1 |

CC(C)c1ccc(N)cc1

| ion formed | atom | proton affinity (kcal/mol) |
| --- | --- | --- |
| CC(C)c1ccc([NH3+])cc1 | N | 213.4 |

COc1csc(CBr)n1

| ion formed | atom | proton affinity (kcal/mol) |
| --- | --- | --- |
| COc1csc(CBr)[nH+]1 | N | 218.6 |
| C[OH+]c1csc(CBr)n1 | O | 183.2 |

BrC1CCCCNC1

| ion formed | atom | proton affinity (kcal/mol) |
| --- | --- | --- |
| BrC1CCCC[NH2+]C1 | N | 226.5 |

N#Cc1ccccc1S(=O)(=O)C1CNCO1

| ion formed | atom | proton affinity (kcal/mol) |
| --- | --- | --- |
| N#Cc1ccccc1S(=O)(=O)C1C[NH2+]CO1 | N | 216.9 |
| [NH+]#Cc1ccccc1S(=O)(=O)C1CNCO1 | N | 195.1 |
| N#Cc1ccccc1S(=O)(=[OH+])C1CNCO1 | O | 194.5 |

OCC1C=CC1

| ion formed | atom | proton affinity (kcal/mol) |
| --- | --- | --- |
| [OH2+]CC1C=CC1 | O | 192.0 |

C#CCOc1cccc(O)c1

| ion formed | atom | proton affinity (kcal/mol) |
| --- | --- | --- |
| C#CC[OH+]c1cccc(O)c1 | O | 188.6 |
| C#CCOc1cccc([OH2+])c1 | O | 180.3 |